Geometry, computed (isolated molecules, Å, at the energy minimum)

Cc1ccc(NC(=O)NCC#N)cc1, C10H11N3O:

Rotational constants (GHz): 1.325, 0.341, 0.317

25
Cc1ccc(NC(=O)NCC#N)cc1 C10H11N3O
C 1.147 0.639 1.302
C 2.562 0.455 -0.658
C 0.040 0.909 0.499
H 4.458 -0.552 -0.752
H 3.831 -0.040 -2.320
C 2.391 0.426 0.726
H -0.649 1.205 -1.508
N -1.219 1.158 1.094
H 1.025 0.587 2.376
C -3.271 -2.572 0.828
C 1.446 0.720 -1.450
C -2.378 0.441 0.913
O -3.378 0.665 1.566
H -1.246 1.715 1.931
H 4.518 1.143 -1.213
H -4.349 -0.925 0.118
C -3.433 -1.458 -0.124
C 0.199 0.963 -0.883
N -2.342 -0.516 -0.080
H -3.520 -1.871 -1.127
H 1.554 0.757 -2.526
N -3.108 -3.453 1.559
H -1.435 -0.850 -0.363
C 3.915 0.236 -1.271
H 3.241 0.217 1.363

C=C/C=C(\CC(C)=O)C(=O)C(F)(F)F, C9H9F3O2:

Rotational constants (GHz): 0.772, 0.542, 0.365

23
C=C/C=C(\CC(C)=O)C(=O)C(F)(F)F C9H9F3O2
O -0.411 1.465 1.759
C -0.868 -0.617 0.681
O -2.037 1.004 -1.166
H 4.039 -1.918 0.468
H -2.270 1.010 3.423
C -0.879 0.733 -1.390
H 3.817 -0.922 -1.073
C 1.223 -0.374 -0.720
F 0.205 0.347 -3.473
H -0.354 -1.429 1.197
C -0.085 -0.127 -0.496
H -3.205 0.370 2.052
H -2.265 -0.736 3.043
C -1.119 0.487 1.703
C -2.284 0.272 2.628
H 1.701 -1.575 1.043
F -1.117 2.038 -3.347
F 0.800 2.111 -2.375
H 1.694 0.041 -1.601
C 2.098 -1.151 0.132
C 3.389 -1.343 -0.174
H -1.832 -1.009 0.354
C -0.239 1.323 -2.670

O/N=C\c1ccno1, C4H4N2O2:

Rotational constants (GHz): 5.999, 1.471, 1.181

12
O/N=C\c1ccno1 C4H4N2O2
C 1.186 1.822 -0.137
H 1.490 2.726 -0.636
C -0.410 -1.306 0.762
H -2.258 -1.781 -1.514
H -0.146 -1.800 1.686
O 1.148 0.331 1.405
O -1.591 -1.222 -1.110
N -1.297 -1.911 0.063
C 0.241 0.852 -0.553
N 1.728 1.525 1.017
C 0.262 -0.059 0.459
H -0.354 0.825 -1.442

CC[C@]12[C@H](F)CCN[C@H]1CCN2C(=O)c1[nH]ccc1C(=O)OC, C16H22FN3O3:

Rotational constants (GHz): 0.496, 0.185, 0.169

45
CC[C@]12[C@H](F)CCN[C@H]1CCN2C(=O)c1[nH]ccc1C(=O)OC C16H22FN3O3
C 0.913 1.392 -1.852
C 2.916 0.580 -2.992
H 1.141 2.357 0.829
H 1.204 -0.691 0.927
H -2.038 1.299 -1.922
H 1.046 1.301 2.227
C -0.299 -3.006 2.257
C 2.877 -0.715 -2.195
H 3.274 -1.541 -2.786
N 2.302 1.632 -2.195
N -0.710 -0.097 -1.107
C 1.447 -1.029 -1.819
H 2.401 0.388 0.256
H -1.828 -0.138 -2.900
C -1.501 -1.109 2.270
H -0.394 2.213 -3.397
C -2.264 0.063 2.696
C -1.299 0.580 -2.275
H 0.001 -2.941 0.160
H -3.618 0.858 5.500
H -4.292 1.222 3.886
H -0.332 1.431 1.145
H 2.425 0.425 -3.963
O -2.647 -0.040 3.984
F 1.431 -2.224 -1.083
C 0.756 1.402 1.182
C 0.748 0.091 -1.029
C -1.605 -0.726 -0.296
H 3.483 -0.616 -1.296
H -1.034 -2.205 4.158
C -0.951 -2.135 3.089
H 0.589 2.210 -1.209
C -3.383 1.086 4.466
H -2.782 1.990 4.400
H 0.249 -3.906 2.465
H 0.864 -1.238 -2.717
N -0.444 -2.551 0.971
H 0.259 0.627 -3.784
C 1.328 0.239 0.379
O -2.791 -0.753 -0.589
H 3.948 0.861 -3.193
O -2.518 1.024 2.009
C -1.155 -1.393 0.960
C -0.121 1.248 -2.974
H 2.401 2.533 -2.642

CS(=O)(=O)[C@H]1CCC[C@H](Cc2ccccc2)C1, C14H20O2S:

Rotational constants (GHz): 0.699, 0.289, 0.237

37
CS(=O)(=O)[C@H]1CCC[C@H](Cc2ccccc2)C1 C14H20O2S
H -0.716 -0.276 1.167
H -1.362 2.352 -0.231
H -2.285 -3.105 -1.337
C 1.287 1.618 1.783
H 2.129 -1.295 -0.129
H -1.445 2.060 1.500
S 0.273 -2.765 -0.294
C 3.290 2.635 0.908
C 0.541 2.112 0.710
H 4.349 2.838 0.986
O -0.002 -2.565 1.103
C 1.946 -2.266 -0.580
O 0.107 -4.074 -0.862
C -2.182 -2.027 -1.215
C -0.921 1.774 0.585
H -0.899 0.416 -1.785
H 0.629 3.263 -1.094
C -2.643 -0.053 0.282
H 3.209 1.488 2.723
H -3.106 0.512 -0.536
C 2.559 3.136 -0.162
H 0.587 0.074 -0.931
H -2.670 -1.559 -2.076
C -0.702 -1.637 -1.293
C -1.157 0.282 0.337
H -2.470 -2.097 0.918
H 3.047 3.729 -0.922
H 2.549 -3.028 -0.090
H -3.128 0.268 1.206
H -0.331 -1.847 -2.299
C -0.478 -0.163 -0.955
C 1.194 2.873 -0.257
H -3.930 -1.766 -0.001
H 0.797 1.024 2.544
H 2.149 -2.261 -1.648
C 2.649 1.876 1.883
C -2.864 -1.547 0.064